**Computed vibrations (gas phase, harmonic)**

O=N[C@H](CCO)C(F)F, C4H7F2NO2:

Vibrational wavenumbers, cm⁻¹: 42, 75, 96, 145, 203, 218, 227, 299, 327, 404, 482, 524, 647, 732, 816, 892, 930, 991, 1073, 1100, 1106, 1132, 1187, 1191, 1243, 1276, 1315, 1355, 1386, 1416, 1437, 1458, 1486, 1535, 1594, 3029, 3063, 3075, 3084, 3120, 3130, 3866
Zero-point energy: 315 kJ/mol
Entropy at 298.15 K (vibrations below 60 cm^-1 counted as 60): 407.3 J/(mol K)
Rotational constants (GHz): 2.137, 1.253, 0.976

COC(=O)CC(=O)/N=C/CCO, C7H11NO4:

Vibrational wavenumbers, cm⁻¹: 32, 58, 63, 89, 127, 149, 172, 194, 212, 237, 292, 321, 350, 396, 457, 473, 532, 590, 627, 680, 785, 841, 876, 899, 912, 973, 984, 1042, 1045, 1096, 1140, 1178, 1187, 1223, 1233, 1235, 1251, 1269, 1348, 1371, 1401, 1414, 1435, 1453, 1470, 1485, 1502, 1513, 1516, 1721, 1765, 1778, 3016, 3041, 3048, 3069, 3087, 3109, 3127, 3147, 3158, 3189, 3740
Zero-point energy: 485 kJ/mol
Entropy at 298.15 K (vibrations below 60 cm^-1 counted as 60): 474.4 J/(mol K)
Rotational constants (GHz): 0.971, 0.888, 0.515

COC(=O)CC(=O)/N=C\CCO, C7H11NO4:

Vibrational wavenumbers, cm⁻¹: 22, 48, 66, 104, 125, 138, 150, 167, 186, 218, 302, 329, 388, 424, 490, 497, 519, 592, 645, 698, 781, 833, 859, 913, 924, 961, 979, 1013, 1041, 1120, 1136, 1171, 1186, 1216, 1232, 1241, 1263, 1280, 1345, 1374, 1381, 1426, 1451, 1460, 1481, 1492, 1498, 1508, 1532, 1718, 1739, 1790, 3018, 3061, 3069, 3070, 3084, 3112, 3135, 3142, 3154, 3187, 3703
Zero-point energy: 486 kJ/mol
Entropy at 298.15 K (vibrations below 60 cm^-1 counted as 60): 475.3 J/(mol K)
Rotational constants (GHz): 2.085, 0.479, 0.433

C#CC/C=N/C(=O)C[N+](=O)[O-], C6H6N2O3:

Vibrational wavenumbers, cm⁻¹: 23, 34, 54, 75, 81, 142, 221, 231, 316, 336, 427, 446, 500, 590, 619, 656, 672, 686, 767, 833, 902, 956, 983, 1006, 1022, 1107, 1205, 1236, 1260, 1315, 1330, 1404, 1413, 1458, 1464, 1616, 1727, 1781, 2185, 3042, 3087, 3113, 3116, 3188, 3462
Zero-point energy: 312 kJ/mol
Entropy at 298.15 K (vibrations below 60 cm^-1 counted as 60): 450.3 J/(mol K)
Rotational constants (GHz): 2.065, 0.570, 0.486

C#CC/C=N\C(=O)C[N+](=O)[O-], C6H6N2O3:

Vibrational wavenumbers, cm⁻¹: 31, 43, 52, 73, 119, 149, 198, 288, 316, 403, 431, 459, 502, 588, 651, 653, 671, 681, 776, 825, 849, 956, 978, 1011, 1012, 1077, 1201, 1243, 1251, 1324, 1330, 1410, 1427, 1452, 1458, 1616, 1736, 1768, 2184, 3046, 3113, 3116, 3137, 3187, 3463
Zero-point energy: 313 kJ/mol
Entropy at 298.15 K (vibrations below 60 cm^-1 counted as 60): 443.8 J/(mol K)
Rotational constants (GHz): 2.109, 0.641, 0.552

Cc1ccc(C[C@H](CC=O)[C@@H]2CO2)cc1, C13H16O2:

Vibrational wavenumbers, cm⁻¹: 20, 28, 41, 51, 71, 94, 138, 145, 169, 207, 260, 294, 329, 342, 384, 414, 426, 487, 497, 565, 651, 690, 706, 728, 775, 813, 827, 852, 857, 878, 906, 919, 960, 966, 981, 988, 1008, 1041, 1065, 1081, 1098, 1116, 1135, 1150, 1160, 1175, 1202, 1209, 1232, 1244, 1249, 1282, 1297, 1327, 1332, 1346, 1370, 1396, 1418, 1420, 1445, 1450, 1465, 1492, 1497, 1502, 1535, 1556, 1623, 1666, 1777, 2929, 3015, 3030, 3038, 3050, 3063, 3095, 3102, 3105, 3114, 3127, 3162, 3163, 3178, 3181, 3210
Zero-point energy: 684 kJ/mol
Entropy at 298.15 K (vibrations below 60 cm^-1 counted as 60): 520.2 J/(mol K)
Rotational constants (GHz): 1.005, 0.348, 0.294